Computed geometry and vibrations (isolated molecules, Å, at the energy minimum)

**CC(C)(C)[C@H]1C[C@H](Cc2ccccn2)CC[C@H]1NN, C16H27N3**

46
CC(C)(C)[C@H]1C[C@H](Cc2ccccn2)CC[C@H]1NN
C -0.0940 3.3493 -0.1733
C -0.1880 1.9693 -0.8237
C -1.6632 1.6995 -1.1377
C 0.5868 1.9971 -2.1430
C 0.3062 0.8699 0.1588
C 0.5485 -0.4840 -0.5202
C 0.8082 -1.6184 0.4767
C -0.4467 -2.0115 1.2717
C -1.5404 -2.5155 0.3753
C -2.6891 -1.7641 0.1278
C -3.6484 -2.2567 -0.7458
C -3.4325 -3.4907 -1.3427
C -2.2619 -4.1723 -1.0331
N -1.3296 -3.7070 -0.1998
C 1.9608 -1.2387 1.4067
C 1.7425 0.1179 2.0697
C 1.5107 1.2384 1.0433
N 2.6828 1.5629 0.2279
N 3.8049 2.0545 0.9575
H -0.5724 4.0929 -0.8125
H -0.6005 3.3666 0.7944
H 0.9443 3.6464 -0.0302
H -2.2712 1.7660 -0.2328
H -2.0379 2.4381 -1.8482
H -1.8130 0.7121 -1.5753
H 1.6471 2.1658 -1.9700
H 0.2047 2.8060 -2.7687
H 0.4629 1.0682 -2.7001
H -0.5188 0.7368 0.8701
H -0.2997 -0.7433 -1.1564
H 1.4100 -0.4082 -1.1888
H 1.0947 -2.5078 -0.0896
H -0.1757 -2.8086 1.9665
H -0.8180 -1.1726 1.8612
H -2.8188 -0.8053 0.6105
H -4.5436 -1.6882 -0.9565
H -4.1481 -3.9197 -2.0283
H -2.0606 -5.1406 -1.4735
H 2.8887 -1.2120 0.8277
H 2.0975 -2.0102 2.1673
H 0.8749 0.0768 2.7330
H 2.5917 0.3574 2.7141
H 1.2744 2.1525 1.5921
H 3.0063 0.7443 -0.2682
H 3.6680 3.0483 1.0835
H 3.8556 1.6384 1.8826

Frequencies (harmonic, cm-1): 21, 44, 50, 68, 91, 112, 131, 169, 178, 214, 244, 257, 278, 298, 308, 313, 331, 339, 347, 362, 370, 392, 406, 413, 422, 453, 503, 514, 563, 604, 627, 647, 656, 744, 759, 769, 779, 819, 848, 861, 891, 899, 906, 940, 943, 953, 956, 958, 964, 973, 983, 1010, 1010, 1029, 1037, 1046, 1058, 1065, 1070, 1086, 1111, 1139, 1156, 1158, 1166, 1181, 1188, 1221, 1231, 1252, 1262, 1275, 1276, 1289, 1304, 1309, 1335, 1338, 1341, 1360, 1371, 1373, 1383, 1393, 1395, 1398, 1405, 1411, 1425, 1469, 1484, 1489, 1491, 1494, 1498, 1500, 1500, 1511, 1512, 1516, 1524, 1531, 1619, 1640, 1681, 2990, 3018, 3019, 3021, 3028, 3030, 3033, 3046, 3050, 3053, 3061, 3070, 3077, 3088, 3093, 3098, 3098, 3106, 3113, 3137, 3171, 3183, 3197, 3212, 3448, 3538, 3560
Zero-point energy: 1092 kJ/mol
Entropy at 298.15 K (vibrations below 60 cm^-1 counted as 60): 577.0 J/(mol K)
Rotational constants (GHz): 0.629, 0.241, 0.195

**CC(C)(C)[C@H]1C[C@](Cl)(Br)[C@@]2(CO)C[C@H](OC(F)(F)F)N[C@H]12, C13H20BrClF3NO2**

41
CC(C)(C)[C@H]1C[C@](Cl)(Br)[C@@]2(CO)C[C@H](OC(F)(F)F)N[C@H]12
C -0.0668 -2.1774 2.9462
C 0.1706 -1.9706 1.4496
C 1.5523 -2.5075 1.0784
C -0.8887 -2.7588 0.6789
C 0.0113 -0.4733 1.1298
C 0.9668 0.4699 1.9327
C 1.4885 1.5471 0.9399
Cl 3.1326 1.1293 0.3730
Br 1.6574 3.2848 1.8303
C 0.4593 1.4962 -0.1911
C -0.8633 2.1684 0.2611
O -0.9324 3.5331 -0.0924
C 0.7236 1.8357 -1.6498
C -0.2226 0.8586 -2.3801
O -1.3836 1.6063 -2.8175
C -2.0062 1.1050 -3.8856
F -3.1317 1.7668 -4.0743
F -2.2980 -0.1993 -3.7578
F -1.2705 1.2087 -5.0039
N -0.6122 -0.1573 -1.4150
C 0.3079 -0.0242 -0.2954
H -0.0350 -3.2394 3.1916
H 0.6906 -1.6750 3.5486
H -1.0450 -1.7929 3.2406
H 1.7237 -2.4748 0.0022
H 1.6342 -3.5491 1.3907
H 2.3562 -1.9533 1.5635
H -0.7275 -2.7013 -0.3978
H -1.8909 -2.3843 0.8903
H -0.8524 -3.8124 0.9582
H -1.0217 -0.2074 1.3702
H 0.4367 0.9559 2.7484
H 1.8151 -0.0545 2.3648
H -1.6870 1.6798 -0.2518
H -1.0085 2.0445 1.3362
H -0.3243 4.0149 0.4746
H 0.4949 2.8623 -1.9166
H 1.7535 1.6040 -1.9161
H 0.2397 0.4401 -3.2738
H -0.6434 -1.0787 -1.8232
H 1.2966 -0.4198 -0.5578

Frequencies (harmonic, cm-1): 31, 35, 38, 50, 72, 93, 118, 136, 155, 163, 167, 206, 215, 227, 239, 253, 258, 276, 294, 305, 334, 337, 358, 367, 374, 402, 414, 421, 443, 470, 502, 514, 538, 570, 596, 608, 625, 665, 682, 711, 736, 781, 829, 842, 876, 891, 931, 937, 950, 950, 958, 975, 986, 1003, 1018, 1040, 1054, 1062, 1073, 1078, 1099, 1113, 1150, 1174, 1180, 1199, 1215, 1234, 1250, 1257, 1264, 1278, 1290, 1302, 1311, 1322, 1333, 1346, 1356, 1391, 1403, 1405, 1408, 1424, 1426, 1433, 1452, 1460, 1482, 1486, 1488, 1491, 1496, 1514, 1516, 1516, 1523, 2994, 3026, 3030, 3034, 3039, 3047, 3075, 3088, 3090, 3101, 3103, 3106, 3109, 3110, 3111, 3138, 3140, 3163, 3580, 3807
Zero-point energy: 868 kJ/mol
Entropy at 298.15 K (vibrations below 60 cm^-1 counted as 60): 635.4 J/(mol K)
Rotational constants (GHz): 0.290, 0.163, 0.124